# Reaction enthalpies from bond strengths (computed, isolated molecules, 298.15 K, bond dissociation enthalpies in kJ/mol, from a machine-learned potential, ±3 kJ/mol)

O=C(C=CCCO)Cc1ccccc1 + O → O=C(C=CCC(O)O)Cc1ccccc1 + [H][H]; broken C-H in O=C(C=CCCO)Cc1ccccc1 388.0, O-H in O 496.4; formed C-O in O=C(C=CCC(O)O)Cc1ccccc1 407.8, H-H in [H][H] 435.4; ΔH 884.4 - 843.2 = 41.2 kJ/mol

O=C(c1nnn[nH]1)N(C#CCCOC(F)(F)F)c1nnon1 + C → CC#CN(C(=O)c1nnn[nH]1)c1nnon1 + CCOC(F)(F)F; broken C-C in O=C(c1nnn[nH]1)N(C#CCCOC(F)(F)F)c1nnon1 510.1, C-H in C 438.0; formed C-C in CC#CN(C(=O)c1nnn[nH]1)c1nnon1 517.5, C-H in CCOC(F)(F)F 432.0; ΔH 948.1 - 949.5 = -1.4 kJ/mol